## Bond strengths of O=C(O)NCc1cnc(O)nc1, calculated (gas phase, 298.15 K, machine-learned potential, ±0.5 kcal/mol)

{"bond": "C-H", "radicals_formed": "O=C(O)N[CH]c1cnc(O)nc1 + [H] (hydrogen atom)", "bond_dissociation_enthalpy_kcal_per_mol": 84.6}
{"bond": "C-N", "radicals_formed": "[NH]C(=O)O + [CH2]c1cnc(O)nc1", "bond_dissociation_enthalpy_kcal_per_mol": 85.2}
{"bond": "C-C", "radicals_formed": "[CH2]NC(=O)O + Oc1nc[c]cn1", "bond_dissociation_enthalpy_kcal_per_mol": 99.6}
{"bond": "C-N", "radicals_formed": "O=[C]O + [NH]Cc1cnc(O)nc1", "bond_dissociation_enthalpy_kcal_per_mol": 101.9}
{"bond": "O-H", "radicals_formed": "[O]c1ncc(CNC(=O)O)cn1 + [H] (hydrogen atom)", "bond_dissociation_enthalpy_kcal_per_mol": 103.1}
{"bond": "C-H", "radicals_formed": "O=C(O)NCc1[c]nc(O)nc1 + [H] (hydrogen atom)", "bond_dissociation_enthalpy_kcal_per_mol": 106.2}
{"bond": "N-H", "radicals_formed": "O=C(O)[N]Cc1cnc(O)nc1 + [H] (hydrogen atom)", "bond_dissociation_enthalpy_kcal_per_mol": 109.8}
{"bond": "C-O", "radicals_formed": "O=[C]NCc1cnc(O)nc1 + [OH] (hydroxyl radical)", "bond_dissociation_enthalpy_kcal_per_mol": 109.8}
{"bond": "O-H", "radicals_formed": "[O]C(=O)NCc1cnc(O)nc1 + [H] (hydrogen atom)", "bond_dissociation_enthalpy_kcal_per_mol": 111.2}
{"bond": "C-O", "radicals_formed": "O=C(O)NCc1cn[c]nc1 + [OH] (hydroxyl radical)", "bond_dissociation_enthalpy_kcal_per_mol": 118.2}